**Electron affinities of radicals (calculated, gas phase, 298.15 K, ±2 kJ/mol)**

radical: anion; electron affinity (kJ/mol)
- CO[C]1CC(N)OC1=O: CO[C-]1CC(N)OC1=O; 133.6
- Cc1ccc(-c2ccc(C[O])o2)cc1: Cc1ccc(-c2ccc(C[O-])o2)cc1; 218.7
- [S]c1ncccc1Br: [S-]c1ncccc1Br; 277.2
- COC(=O)c1cc(C(=O)[N]c2cccnn2)cnn1: COC(=O)c1cc(C(=O)[N-]c2cccnn2)cnn1; 377.7